Computed bonds broken and formed (gas phase, 298.15 K, bond dissociation enthalpies in kJ/mol, ±2 kJ/mol)

COC(=O)CNC(=O)C(N)C(C)C + hydrogen chloride, Cl → COC(=O)CNC(=O)C(N)(Cl)C(C)C + hydrogen, [H][H]: ΔH 56.9 kJ/mol
  broken: C-H in COC(=O)CNC(=O)C(N)C(C)C 356.8, Cl-H in hydrogen chloride, Cl 431.1
  formed: C-Cl in COC(=O)CNC(=O)C(N)(Cl)C(C)C 295.6, H-H in hydrogen, [H][H] 435.4

COC(=O)CNC(=O)C(N)C(N)=O + chloromethane, CCl → CNC(=O)C(N)C(=O)NCC(=O)OC + hydrogen chloride, Cl: ΔH -9.7 kJ/mol
  broken: N-H in COC(=O)CNC(=O)C(N)C(N)=O 476.9, C-Cl in chloromethane, CCl 349.7
  formed: N-C in CNC(=O)C(N)C(=O)NCC(=O)OC 405.2, H-Cl in hydrogen chloride, Cl 431.1

COC(=O)CNC(=O)C(N)OC + ammonia, N → COC(=O)CNN + COC(N)C=O: ΔH 213.9 kJ/mol
  broken: N-C in COC(=O)CNC(=O)C(N)OC 414.8, N-H in ammonia, N 448.6
  formed: N-N in COC(=O)CNN 276.1, C-H in COC(N)C=O 373.4